## Computed electron affinities of radicals (isolated molecules, 298.15 K, ±0.5 kcal/mol)

radical: anion; electron affinity (kcal/mol)
- COC(C)C[CH]C(=O)O: COC(C)C[CH-]C(=O)O; 42.7
- COC(C)CCC([O])=O: COC(C)CCC(=O)[O-]; 80.1